**Conformers (calculated, gas phase, atoms numbered as in the SMILES, hydrogens last, ±0.1 kcal/mol)**

C[C@@H](Cl)CCOC(F)(F)F:

conformer: shape, energy above the lowest (kcal/mol)
1: C1-C2-C4-C5 177°; C2-C4-C5-O6 -62°; C4-C5-O6-C7 180°; C5-O6-C7-F8 60°, 0.00
2: C1-C2-C4-C5 177°; C2-C4-C5-O6 -174°; C4-C5-O6-C7 -178°; C5-O6-C7-F8 -60°, 1.03
3: C1-C2-C4-C5 59°; C2-C4-C5-O6 57°; C4-C5-O6-C7 -179°; C5-O6-C7-F8 179°, 1.12
4: C1-C2-C4-C5 -59°; C2-C4-C5-O6 77°; C4-C5-O6-C7 -179°; C5-O6-C7-F8 60°, 1.64
5: C1-C2-C4-C5 178°; C2-C4-C5-O6 -171°; C4-C5-O6-C7 -102°; C5-O6-C7-F8 -63°, 1.72

18
C[C@@H](Cl)CCOC(F)(F)F conformer 1, 0.00 kcal/mol
C 2.3893 -0.2034 -1.4158
C 0.9262 -0.2153 -1.0322
Cl 0.0780 -1.4814 -1.9926
C 0.7235 -0.4804 0.4486
C -0.7159 -0.4369 0.8965
O -1.1899 0.9008 0.6416
C -2.4631 1.1250 0.9799
F -2.6882 0.9290 2.2859
F -3.3190 0.3342 0.3243
F -2.7558 2.3811 0.6945
H 2.9030 0.5882 -0.8694
H 2.8549 -1.1564 -1.1687
H 2.5096 -0.0256 -2.4813
H 0.4437 0.7175 -1.3129
H 1.1352 -1.4592 0.6997
H 1.2898 0.2711 1.0034
H -0.7965 -0.6444 1.9621
H -1.3247 -1.1440 0.3363

18
C[C@@H](Cl)CCOC(F)(F)F conformer 2, 1.03 kcal/mol
C -1.8672 -0.6403 2.1846
C -1.0539 0.2781 1.2993
Cl 0.0059 1.3031 2.3354
C -0.2108 -0.4851 0.2970
C 0.5480 0.4171 -0.6460
O 1.1750 -0.4451 -1.6128
C 1.9274 0.1789 -2.5236
F 1.2293 1.0639 -3.2474
F 2.9452 0.8546 -1.9784
F 2.4244 -0.7269 -3.3458
H -2.5417 -1.2360 1.5693
H -1.2115 -1.3129 2.7349
H -2.4563 -0.0695 2.8978
H -1.7028 0.9852 0.7850
H -0.8802 -1.1187 -0.2888
H 0.4858 -1.1373 0.8244
H 1.3098 0.9897 -0.1220
H -0.1261 1.1011 -1.1628

18
C[C@@H](Cl)CCOC(F)(F)F conformer 3, 1.12 kcal/mol
C -1.4922 1.5256 -0.1162
C -1.5568 0.1239 0.4502
Cl -3.2791 -0.3598 0.6368
C -0.8755 -0.9269 -0.4129
C 0.5907 -0.6483 -0.6483
O 1.2176 -0.5467 0.6452
C 2.5284 -0.2851 0.6206
F 2.9634 -0.2091 1.8644
F 2.8084 0.8722 0.0064
F 3.2295 -1.2312 -0.0146
H -0.4605 1.8780 -0.1256
H -1.8831 1.5477 -1.1331
H -2.0771 2.2089 0.4937
H -1.1474 0.1017 1.4562
H -0.9891 -1.9039 0.0550
H -1.3724 -0.9674 -1.3838
H 0.7452 0.2839 -1.1895
H 1.0500 -1.4637 -1.2047

18
C[C@@H](Cl)CCOC(F)(F)F conformer 4, 1.64 kcal/mol
C -1.2593 -1.5599 -0.2169
C -1.8027 -0.1484 -0.1522
Cl -2.3584 0.1941 1.5294
C -0.8451 0.9502 -0.5939
C 0.4508 1.0514 0.1758
O 1.3205 -0.0045 -0.2840
C 2.5079 -0.0629 0.3249
F 2.4016 -0.2539 1.6453
F 3.1896 -1.0728 -0.1855
F 3.2272 1.0544 0.1598
H -2.0377 -2.2718 0.0462
H -0.4216 -1.6910 0.4618
H -0.9139 -1.7703 -1.2293
H -2.7066 -0.0716 -0.7519
H -0.6128 0.8009 -1.6507
H -1.3600 1.9067 -0.5050
H 0.2856 0.9430 1.2467
H 0.9349 2.0064 -0.0204

C[C@@H](Cl)CCc1ccncc1:

1: C1-C2-C4-C5 177°; C2-C4-C5-C6 -59°; C4-C5-C6-C7 103°, 0.00
2: C1-C2-C4-C5 176°; C2-C4-C5-C6 -177°; C4-C5-C6-C7 -85°, 0.85
3: C1-C2-C4-C5 63°; C2-C4-C5-C6 59°; C4-C5-C6-C7 64°, 1.51
4: C1-C2-C4-C5 -58°; C2-C4-C5-C6 -179°; C4-C5-C6-C7 88°, 1.55
5: C1-C2-C4-C5 -66°; C2-C4-C5-C6 71°; C4-C5-C6-C7 59°, 2.54

CC[C@@H](Cl)C(C)C:

1: C1-C2-C3-Cl4 66°; C2-C3-C5-C6 173°, 0.00
2: C1-C2-C3-Cl4 177°; C2-C3-C5-C6 176°, 0.40
3: C1-C2-C3-Cl4 65°; C2-C3-C5-C6 -55°, 0.48
4: C1-C2-C3-Cl4 59°; C2-C3-C5-C6 55°, 0.71
5: C1-C2-C3-Cl4 174°; C2-C3-C5-C6 -45°, 2.88

CC[C@@H](Cl)C(F)F:

1: C1-C2-C3-Cl4 65°; C2-C3-C5-F6 66°, 0.00
2: C1-C2-C3-Cl4 -64°; C2-C3-C5-F6 53°, 0.60
3: C1-C2-C3-Cl4 65°; C2-C3-C5-F6 178°, 1.26
4: C1-C2-C3-Cl4 -59°; C2-C3-C5-F6 -60°, 1.58
5: C1-C2-C3-Cl4 162°; C2-C3-C5-F6 175°, 1.73

14
CC[C@@H](Cl)C(F)F conformer 1, 0.00 kcal/mol
C 0.5566 1.0962 1.5158
C -0.2095 0.0337 0.7438
C 0.2206 -0.0552 -0.7073
Cl 1.9126 -0.6114 -0.8587
C -0.6403 -0.9937 -1.5281
F -1.8955 -0.4737 -1.5988
F -0.7423 -2.2037 -0.9333
H 1.6184 0.8618 1.5549
H 0.4429 2.0744 1.0484
H 0.1867 1.1673 2.5366
H -1.2765 0.2640 0.7463
H -0.0875 -0.9450 1.2059
H 0.1820 0.9225 -1.1852
H -0.2681 -1.1372 -2.5403

14
CC[C@@H](Cl)C(F)F conformer 2, 0.60 kcal/mol
C 1.0091 1.2331 0.4176
C 0.7441 -0.2405 0.6919
C -0.6375 -0.7254 0.2835
Cl -1.9121 0.0866 1.2370
C -0.9511 -0.4895 -1.1793
F 0.0510 -1.0218 -1.9299
F -2.0889 -1.1327 -1.5246
H 0.2747 1.8635 0.9152
H 1.9948 1.5086 0.7858
H 0.9873 1.4536 -0.6490
H 0.8611 -0.4503 1.7544
H 1.4699 -0.8565 0.1597
H -0.7448 -1.7908 0.4753
H -1.0577 0.5620 -1.4376

14
CC[C@@H](Cl)C(F)F conformer 3, 1.26 kcal/mol
C -1.9411 0.0786 -0.2702
C -0.6229 -0.2015 0.4329
C 0.5865 0.1875 -0.3988
Cl 0.6438 1.9455 -0.6779
C 1.8742 -0.2646 0.2541
F 2.9434 0.0422 -0.5145
F 2.0476 0.3335 1.4556
H -1.9866 -0.4320 -1.2323
H -2.7773 -0.2666 0.3342
H -2.0661 1.1444 -0.4471
H -0.5387 -1.2702 0.6498
H -0.5741 0.3249 1.3857
H 0.5423 -0.2772 -1.3835
H 1.8688 -1.3447 0.4120

14
CC[C@@H](Cl)C(F)F conformer 4, 1.58 kcal/mol
C 0.9554 0.8852 1.0673
C 0.8214 0.4517 -0.3859
C -0.0656 -0.7550 -0.6554
Cl 0.4972 -2.2101 0.2144
C -1.5383 -0.5749 -0.3425
F -1.7532 -0.2864 0.9602
F -2.0021 0.4769 -1.0700
H 1.2594 0.0524 1.6980
H 1.7136 1.6623 1.1457
H 0.0217 1.2810 1.4558
H 1.8043 0.2104 -0.7903
H 0.4248 1.2706 -0.9885
H -0.0126 -1.0089 -1.7124
H -2.1260 -1.4553 -0.5962

CC[C@@H](Cl)C(N)=O:

1: C1-C2-C3-Cl4 -66°; C2-C3-C5-N6 -119°; C3-C5-N6-H14 -179°, 0.00
2: C1-C2-C3-Cl4 65°; C2-C3-C5-N6 -110°; C3-C5-N6-H14 -178°, 0.18
3: C1-C2-C3-Cl4 177°; C2-C3-C5-N6 -84°; C3-C5-N6-H14 -176°, 0.86
4: C1-C2-C3-Cl4 -66°; C2-C3-C5-N6 82°; C3-C5-N6-H14 178°, 4.68

15
CC[C@@H](Cl)C(N)=O conformer 1, 0.00 kcal/mol
C -0.3440 1.2560 -1.1516
C -0.9522 -0.1190 -0.9271
C -0.0959 -1.0323 -0.0595
Cl 1.4474 -1.4325 -0.8920
C 0.0974 -0.4250 1.3272
N 1.3486 -0.1297 1.7283
O -0.8949 -0.2174 2.0000
H -1.0007 1.8624 -1.7716
H 0.6208 1.1839 -1.6509
H -0.2031 1.7787 -0.2057
H -1.1299 -0.6222 -1.8771
H -1.9093 -0.0267 -0.4131
H -0.5955 -1.9858 0.0883
H 1.4676 0.2558 2.6467
H 2.1437 -0.3460 1.1580

15
CC[C@@H](Cl)C(N)=O conformer 2, 0.18 kcal/mol
C -1.1010 1.8000 0.7570
C -0.8634 0.4969 0.0127
C 0.6003 0.0799 -0.0132
Cl 1.1803 -0.2831 1.6494
C 0.8017 -1.0746 -0.9890
N 1.0826 -2.2925 -0.4839
O 0.6530 -0.8513 -2.1752
H -2.1564 2.0642 0.7324
H -0.5400 2.6141 0.2980
H -0.7957 1.7222 1.7986
H -1.4473 -0.3122 0.4545
H -1.1688 0.5920 -1.0297
H 1.2222 0.8985 -0.3679
H 1.2415 -3.0410 -1.1324
H 1.2911 -2.4129 0.4889

15
CC[C@@H](Cl)C(N)=O conformer 3, 0.86 kcal/mol
C -1.4102 0.4729 -1.1502
C 0.0557 0.7798 -0.8737
C 0.8141 -0.4240 -0.3253
Cl 2.5470 0.0083 -0.1290
C 0.2064 -0.9275 0.9763
N 0.5984 -0.3019 2.1125
O -0.6586 -1.7802 0.9409
H -1.8931 1.3438 -1.5893
H -1.9428 0.2059 -0.2401
H -1.5114 -0.3594 -1.8455
H 0.1486 1.6016 -0.1624
H 0.5565 1.0904 -1.7904
H 0.7848 -1.2546 -1.0242
H 0.2467 -0.6712 2.9775
H 1.4579 0.2160 2.1228

15
CC[C@@H](Cl)C(N)=O conformer 4, 4.68 kcal/mol
C 0.4214 -0.2707 -1.7629
C 1.0732 0.0598 -0.4294
C 0.1744 0.8397 0.5301
Cl -0.1835 2.4579 -0.1067
C -1.1270 0.0855 0.7962
N -0.9969 -0.8758 1.7548
O -2.1471 0.2550 0.1704
H 1.1338 -0.7808 -2.4085
H 0.0888 0.6346 -2.2663
H -0.4453 -0.9162 -1.6320
H 1.3694 -0.8602 0.0805
H 1.9771 0.6488 -0.5830
H 0.6993 1.0021 1.4700
H -1.8194 -1.3953 2.0023
H -0.2182 -0.8845 2.3846

CC[C@@H](Cl)CCC1CCC1:

1: C1-C2-C3-Cl4 63°; C2-C3-C5-C6 175°; C3-C5-C6-C7 -178°; C5-C6-C7-C8 -68°, 0.00
2: C1-C2-C3-Cl4 62°; C2-C3-C5-C6 178°; C3-C5-C6-C7 -61°; C5-C6-C7-C8 -168°, 0.06
3: C1-C2-C3-Cl4 -66°; C2-C3-C5-C6 170°; C3-C5-C6-C7 -179°; C5-C6-C7-C8 -67°, 0.55
4: C1-C2-C3-Cl4 66°; C2-C3-C5-C6 -56°; C3-C5-C6-C7 -176°; C5-C6-C7-C8 172°, 0.57
5: C1-C2-C3-Cl4 172°; C2-C3-C5-C6 -180°; C3-C5-C6-C7 -60°; C5-C6-C7-C8 -63°, 0.64